Conformers (computed, isolated molecules, atoms numbered as in the SMILES, hydrogens last, machine-learned potential, ±0.004 eV)

C(#CN1CC[C@]2(/C=C/[C@H]3CCOC3)CN[C@@H]12)C1CCCCCC1:

conformer: shape, relative energy (eV)
1: C5-C6-C7-C8 -27°; C7-C8-C9-C10 127°, 0.000
2: C5-C6-C7-C8 -97°; C7-C8-C9-C10 123°, 0.052
3: C5-C6-C7-C8 -30°; C7-C8-C9-C10 -124°, 0.052
4: C5-C6-C7-C8 -25°; C7-C8-C9-C10 124°, 0.122
5: C5-C6-C7-C8 -26°; C7-C8-C9-C10 126°, 0.131

C(#CN1CC[C@]2(/C=C/[C@@H]3CCOC3)CN[C@H]12)C1CCCCCC1:

1: C5-C6-C7-C8 -119°; C7-C8-C9-C10 -125°, 0.000
2: C5-C6-C7-C8 -5°; C7-C8-C9-C10 -118°, 0.023
3: C5-C6-C7-C8 -112°; C7-C8-C9-C10 -118°, 0.044
4: C5-C6-C7-C8 119°; C7-C8-C9-C10 -126°, 0.048
5: C5-C6-C7-C8 143°; C7-C8-C9-C10 -121°, 0.060

C(#CN1CC[C@]2(/C=C/[C@@H]3CCOC3)CN[C@@H]12)C1CCCCCC1:

1: C5-C6-C7-C8 -28°; C7-C8-C9-C10 -122°, 0.000
2: C5-C6-C7-C8 -32°; C7-C8-C9-C10 -126°, 0.000
3: C5-C6-C7-C8 -31°; C7-C8-C9-C10 -8°, 0.030
4: C5-C6-C7-C8 -30°; C7-C8-C9-C10 -8°, 0.039
5: C5-C6-C7-C8 -31°; C7-C8-C9-C10 124°, 0.052

C(#CN1CC[C@]2(/C=C\[C@H]3CCOC3)CN[C@H]12)C1CCCCCC1:

1: C5-C6-C7-C8 -79°; C7-C8-C9-C10 121°, 0.000
2: C5-C6-C7-C8 77°; C7-C8-C9-C10 112°, 0.001
3: C5-C6-C7-C8 72°; C7-C8-C9-C10 122°, 0.069
4: C5-C6-C7-C8 172°; C7-C8-C9-C10 126°, 0.080
5: C5-C6-C7-C8 -45°; C7-C8-C9-C10 170°, 0.103

C(#CN1CC[C@H]2CCCC[C@H]21)[C@H]1CCCNC1:

1: differs in other angles, 0.000
2: C5 on C6 axial; N3 on C11 equatorial; C1 on C12 axial, 0.000
3: differs in other angles, 0.012
4: differs in other angles, 0.055
5: differs in other angles, 0.297

C(#CN1CC[C@H]2CCCC[C@H]21)[C@@H]1CCCNC1:

1: C5 on C6 axial; N3 on C11 equatorial; C1 on C12 equatorial, 0.000
2: C5 on C6 axial; N3 on C11 equatorial; C1 on C12 equatorial, 0.002
3: differs in other angles, 0.199
4: differs in other angles, 0.246